**Geometry and vibrations of F[C@H]1C[C@@](S)(Cl)CCS1, C5H8ClFS2, calculated (isolated molecules, Å, at the energy minimum)**

17
C5H8ClFS2
Cl -0.016 2.191 0.454
H 1.438 -1.170 0.413
F -2.472 0.572 -0.415
H -0.076 -1.464 2.364
H 2.806 1.626 -0.139
S -1.436 -1.678 0.470
C -0.318 0.139 -1.326
H 0.199 -0.658 -1.864
H 1.613 0.162 1.560
C -1.625 -0.448 -0.817
H -2.121 -0.969 -1.637
H -0.551 0.933 -2.035
H -0.862 0.074 2.007
C 0.649 0.682 -0.274
C -0.328 -0.766 1.568
S 2.170 1.081 -1.182
C 0.931 -0.309 0.851

Harmonic vibrations (cm^-1): 81, 133, 197, 208, 235, 245, 300, 322, 368, 390, 408, 471, 550, 636, 685, 737, 782, 841, 913, 925, 975, 983, 1029, 1065, 1080, 1165, 1191, 1263, 1286, 1304, 1335, 1355, 1367, 1397, 1458, 1473, 1476, 2704, 3044, 3047, 3073, 3079, 3098, 3106, 3130
Zero-point energy: 328.5 kJ/mol
Entropy at 298.15 K (vibrations below 60 cm^-1 counted as 60): 401.3 J/(mol K)
Rotational constants (GHz): 1.531, 0.765, 0.701